Enthalpies of isomers, calculated (gas phase, 298.15 K, machine-learned potential, ±1 kJ/mol)

C5H7ClF2N2O2S:

isomer: enthalpy above the lowest of these (kJ/mol)
O=[N+]([O-])C(F)(F)[C@@]1(S)CCN[C@@H]1Cl: 0.0
O=[N+]([O-])C(F)(F)[C@@]1(S)CCN[C@H]1Cl: 5.9

C12H20O:

C=C[C@@H](CCO)C[C@H](C=C)C1CC1: 3.1
C=C[C@@H](CCO)C[C@@H](C=C)C1CC1: 0.0

C15H26F2N2O3S:

CO[C@@H]1C[C@@H](N(C)[C@@]2(O)O[C@H]3CCCC[C@@]3(C(F)F)CS2)CN1: 0.0
CO[C@@H]1C[C@@H](N(C)[C@]2(O)O[C@H]3CCCC[C@@]3(C(F)F)CS2)CN1: 24.9
CO[C@@H]1C[C@H](N(C)[C@@]2(O)O[C@H]3CCCC[C@@]3(C(F)F)CS2)CN1: 17.3
CO[C@@H]1C[C@@H](N(C)[C@@]2(O)O[C@H]3CCCC[C@]3(C(F)F)CS2)CN1: 25.0